## Computed tautomeric equilibria (isolated molecules, 298.15 K, ±1.3 kJ/mol)

tautomer A,tautomer B,ΔH (A to B) (kJ/mol),ΔG (A to B) (kJ/mol),B at equilibrium (%)
O=C(O)CCCCF,OC(O)=CCCCF,97,101,<1
O=C(O)CCCCl,OC(O)=CCCCl,103,104,<1
O=C(O)CCCl,OC(O)=CCCl,97,100,<1
O=C(O)CCF,OC(O)=CCF,98,100,<1